## Conformers (calculated, gas phase, atoms numbered as in the SMILES, hydrogens last, ±0.4 kJ/mol)

### C/N=C(\Br)Cc1ccc([N+](=O)[O-])cc1

conformer	shape	ΔE (kJ/mol)
1	N2-C3-C5-C6 107°; C3-C5-C6-C7 116°; C8-C9-N10-O11 -178°	0.0
2	N2-C3-C5-C6 -108°; C3-C5-C6-C7 70°; C8-C9-N10-O11 180°	0.0
3	N2-C3-C5-C6 -110°; C3-C5-C6-C7 -111°; C8-C9-N10-O11 180°	0.1

### OC1CCOCC1

conformer	shape	ΔE (kJ/mol)
1	H8-O1-C2-C3 -178°; O1 on C2 equatorial	0.0
2	H8-O1-C2-C3 63°; O1 on C2 equatorial	0.1
3	H8-O1-C2-C3 -53°; hydrogen bond O1-H···O5 2.18 Å	17.7
4	H8-O1-C2-C3 -67°	25.4
5	H8-O1-C2-C3 64°	27.0

### O=[N+]([O-])c1cc2cccc(O)c2[nH]1

conformer	shape	ΔE (kJ/mol)
1	O1-N2-C4-C5 0°; C9-C10-O11-H18 -1°	0.0
2	O1-N2-C4-C5 180°; C9-C10-O11-H18 -179°	14.6